Electron affinities of radicals (calculated, gas phase, 298.15 K, machine-learned potential, ±0.5 kcal/mol)

radical	anion	electron affinity (kcal/mol)
CC(C[CH]C(=O)O)Cc1ccccc1	CC(C[CH-]C(=O)O)Cc1ccccc1	42.5
CC(CCC([O])=O)Cc1ccccc1	CC(CCC(=O)[O-])Cc1ccccc1	80.5
CC(C[CH]C(=O)O)N(C)C	CC(C[CH-]C(=O)O)N(C)C	41.3
CC(CCC([O])=O)N(C)C	CC(CCC(=O)[O-])N(C)C	76.3
CC(C[CH]C(=O)O)N=[N+]=[N-]	CC(C[CH-]C(=O)O)N=[N+]=[N-]	48.4
CC(CCC([O])=O)N=[N+]=[N-]	CC(CCC(=O)[O-])N=[N+]=[N-]	83.9